## Computed geometry and vibrations (isolated molecules, Å, at the energy minimum)

### CO[C@H]1COc2ccc(C(=O)Nc3ccc(O)cn3)cc21, C15H14N2O4

Harmonic vibrations (cm^-1): 20, 31, 52, 65, 77, 87, 128, 150, 167, 190, 207, 236, 258, 302, 313, 330, 368, 376, 389, 414, 434, 436, 457, 519, 530, 548, 568, 612, 618, 646, 680, 740, 748, 760, 780, 801, 838, 849, 851, 865, 873, 893, 906, 947, 958, 968, 982, 991, 1037, 1051, 1087, 1109, 1138, 1148, 1150, 1181, 1185, 1197, 1224, 1230, 1266, 1267, 1276, 1293, 1298, 1317, 1319, 1337, 1346, 1366, 1397, 1455, 1467, 1478, 1498, 1500, 1511, 1521, 1532, 1568, 1639, 1647, 1657, 1662, 1729, 3002, 3026, 3070, 3074, 3146, 3148, 3157, 3180, 3201, 3207, 3217, 3258, 3630, 3837
Zero-point energy: 171.8 kcal/mol
Entropy at 298.15 K (vibrations below 60 cm^-1 counted as 60): 573.2 J/(mol K)
Rotational constants (GHz): 0.975, 0.112, 0.105

35
CO[C@H]1COc2ccc(C(=O)Nc3ccc(O)cn3)cc21
H -2.279 -3.089 4.691
C -1.382 -2.559 1.479
H 2.219 4.250 -3.642
C -1.805 -4.778 1.819
C -2.111 -4.571 3.156
H 0.702 1.911 0.635
H -1.342 -0.815 -1.959
H -0.839 -2.025 -0.387
C -0.377 0.801 -2.949
O -2.474 -5.575 4.003
C -1.672 -2.244 2.810
C -0.718 0.058 -1.823
N -1.009 -1.613 0.515
O 0.774 2.781 -3.734
C 1.677 3.554 -1.657
C 0.800 2.341 -1.482
H 0.578 4.734 -3.116
C 3.511 2.890 -0.329
O -0.709 0.251 1.791
C 1.333 3.948 -3.092
C 0.382 1.943 -2.749
C -0.326 0.449 -0.539
H 3.251 3.660 0.404
C -2.043 -3.275 3.653
H 3.091 1.936 -0.007
H -1.848 -5.775 1.392
H -2.475 -6.407 3.524
H -0.705 0.516 -3.937
N -1.448 -3.794 0.993
H 1.458 4.354 -0.944
C -0.700 -0.294 0.700
C 0.431 1.612 -0.368
H 4.592 2.802 -0.388
O 3.060 3.250 -1.619
H -1.598 -1.226 3.152

### N#CCCNC(=O)CC(F)(F)F, C6H7F3N2O

Harmonic vibrations (cm^-1): 22, 37, 57, 92, 110, 156, 174, 272, 307, 346, 372, 394, 423, 450, 527, 540, 578, 611, 672, 758, 817, 858, 885, 931, 948, 1017, 1091, 1095, 1146, 1193, 1243, 1271, 1292, 1301, 1334, 1371, 1390, 1409, 1469, 1481, 1485, 1574, 1750, 2298, 3076, 3085, 3087, 3127, 3145, 3161, 3655
Zero-point energy: 85.6 kcal/mol
Entropy at 298.15 K (vibrations below 60 cm^-1 counted as 60): 459.3 J/(mol K)
Rotational constants (GHz): 1.699, 0.481, 0.433

19
N#CCCNC(=O)CC(F)(F)F
N 0.161 -0.210 0.470
H 1.531 -1.280 1.579
O -1.090 -1.197 -1.124
C 2.001 -1.528 -0.520
H 1.453 -1.648 -1.453
C 1.005 -1.372 0.632
F -2.890 2.760 0.391
N 3.518 0.600 -0.659
F -1.077 2.187 1.400
H 2.615 -2.415 -0.370
C 2.868 -0.356 -0.620
C -0.838 -0.220 -0.443
H 0.386 0.639 0.955
C -1.623 1.071 -0.615
H 0.374 -2.258 0.663
C -2.098 1.720 0.657
H -1.016 1.801 -1.151
H -2.495 0.835 -1.218
F -2.786 0.874 1.426

### C=C(C)/C=N\C, C5H9N

Harmonic vibrations (cm^-1): 63, 174, 175, 253, 263, 388, 404, 539, 639, 714, 885, 923, 938, 960, 1002, 1031, 1076, 1136, 1166, 1284, 1413, 1419, 1436, 1450, 1488, 1495, 1502, 1511, 1686, 1698, 3024, 3033, 3076, 3095, 3096, 3118, 3131, 3148, 3240
Zero-point energy: 81.6 kcal/mol
Entropy at 298.15 K (vibrations below 60 cm^-1 counted as 60): 345.4 J/(mol K)
Rotational constants (GHz): 6.452, 2.470, 2.036

15
C=C(C)/C=N\C
C 0.202 1.248 -0.857
H 2.300 0.399 1.431
C 0.499 -1.062 -0.028
C -1.786 -1.174 -0.643
H -2.561 -1.815 -0.228
C 0.621 0.413 0.098
N -0.501 -1.781 -0.352
H 1.411 -1.608 0.217
H 0.353 2.315 -0.765
H 1.484 1.964 1.307
C 1.329 0.888 1.333
H 0.756 0.640 2.227
H -1.931 -1.155 -1.724
H -1.904 -0.159 -0.259
H -0.274 0.886 -1.757

### N#Cc1ccc([C@H](CCl)CC=O)cc1, C11H10ClNO

Harmonic vibrations (cm^-1): 32, 48, 59, 86, 121, 138, 169, 202, 211, 240, 281, 344, 407, 430, 481, 541, 555, 583, 621, 659, 711, 732, 761, 771, 838, 852, 854, 899, 959, 971, 982, 989, 1041, 1062, 1112, 1139, 1192, 1201, 1216, 1226, 1239, 1292, 1309, 1325, 1345, 1357, 1407, 1420, 1447, 1456, 1492, 1549, 1611, 1660, 1778, 2282, 2943, 3034, 3042, 3074, 3101, 3170, 3178, 3200, 3210, 3214
Zero-point energy: 115.6 kcal/mol
Entropy at 298.15 K (vibrations below 60 cm^-1 counted as 60): 485.9 J/(mol K)
Rotational constants (GHz): 1.271, 0.298, 0.273

24
N#Cc1ccc([C@H](CCl)CC=O)cc1
C 0.550 1.147 1.172
N 3.516 -1.054 4.282
C 1.896 -0.460 2.347
H -2.937 0.748 -1.165
H -0.824 -1.196 -2.154
H 0.354 -1.897 -0.297
O -1.850 1.498 -3.300
H 1.715 1.602 2.919
H -0.713 1.626 -1.021
C 1.512 -1.443 1.435
C -0.807 0.550 -0.850
C 1.411 0.842 2.214
C 0.649 -1.123 0.397
H -0.989 0.004 -4.325
C -1.171 0.501 -3.357
C 2.792 -0.787 3.418
C 0.157 0.174 0.250
H -2.439 0.863 0.536
H 1.889 -2.449 1.545
C -2.259 0.363 -0.411
H 0.179 2.158 1.066
C -0.511 -0.148 -2.171
Cl -2.686 -1.357 -0.161
H 0.564 -0.161 -2.370

### CC(=O)c1cccc(Br)c1N(C)C, C10H12BrNO

Harmonic vibrations (cm^-1): 41, 65, 97, 126, 142, 156, 180, 187, 217, 261, 276, 296, 330, 348, 364, 421, 487, 517, 571, 591, 605, 615, 750, 769, 789, 809, 925, 976, 982, 984, 1039, 1089, 1092, 1106, 1123, 1161, 1173, 1195, 1213, 1262, 1274, 1314, 1375, 1394, 1445, 1454, 1477, 1481, 1485, 1487, 1490, 1499, 1518, 1546, 1595, 1629, 1742, 3000, 3012, 3048, 3072, 3080, 3115, 3121, 3140, 3162, 3193, 3205, 3216
Zero-point energy: 125.7 kcal/mol
Entropy at 298.15 K (vibrations below 60 cm^-1 counted as 60): 485.4 J/(mol K)
Rotational constants (GHz): 1.019, 0.432, 0.325

25
CC(=O)c1cccc(Br)c1N(C)C
H -2.493 -1.871 -2.113
H 2.729 1.160 -2.652
C 0.190 -0.127 -0.787
Br 2.085 2.105 2.165
H 0.717 -0.253 -2.863
H -1.928 -0.236 -2.565
C 0.117 -0.559 2.657
H 1.197 -0.507 2.755
C 2.112 0.955 -1.789
C 2.456 1.477 -0.549
H 3.327 2.104 -0.434
C -1.775 0.351 1.451
C 0.976 0.173 -1.904
H -0.327 -0.247 3.602
H -1.002 -1.658 -3.033
H -0.174 -1.594 2.446
N -0.335 0.331 1.601
H -2.201 0.835 2.330
C 1.640 1.239 0.547
H -2.044 0.942 0.576
H -2.214 -0.645 1.356
C -0.858 -1.182 -0.947
C 0.484 0.442 0.471
O -1.055 -2.006 -0.077
C -1.625 -1.232 -2.246